Geometry (computed, isolated molecules, Å, at the energy minimum):

**CN[C@@]1(/C=N\O)CCCS[C@H]1Cc1conn1, C10H16N4O2S**

Rotational constants (GHz): 0.671, 0.342, 0.295

33
CN[C@@]1(/C=N\O)CCCS[C@H]1Cc1conn1
H -1.92 1.40 0.32
H 3.01 0.44 -2.65
H 2.09 -0.69 1.06
N 2.47 2.78 -0.52
C 0.07 -0.91 2.81
C -0.71 -0.35 0.51
C 0.40 -1.18 -0.20
C -1.14 0.91 -0.27
H 2.49 -1.46 -0.46
H 0.85 -1.60 2.47
H -2.00 1.57 -2.11
H -0.81 -1.49 3.08
H -0.97 -0.19 -3.55
O 2.91 2.31 -1.78
H 0.44 0.82 1.75
C 2.74 0.99 -1.76
H -1.99 -2.13 0.05
C -0.58 0.04 -2.56
N 2.09 1.79 0.16
N -0.29 0.12 1.84
S 0.02 -1.54 -1.94
H 0.24 0.75 -2.68
C 2.22 0.62 -0.57
O -2.94 0.03 2.26
H -0.30 1.61 -0.31
H 0.37 -2.18 0.25
H -2.52 -0.04 -1.63
N -2.94 -1.08 1.44
C 1.85 -0.70 -0.00
H 0.43 -0.42 3.71
H -2.02 0.40 2.25
C -1.66 0.63 -1.67
C -1.92 -1.25 0.68

**Nc1ccc([C@@H](O)/C=C/C(=O)CO)cc1, C11H13NO3**

Rotational constants (GHz): 1.323, 0.230, 0.214

28
Nc1ccc([C@@H](O)/C=C/C(=O)CO)cc1
C -1.01 0.95 -0.71
C 1.12 -0.64 0.74
O -2.92 -0.25 -2.44
O -2.67 -0.46 -5.04
H -3.31 -0.70 -4.36
H -1.90 0.53 -0.26
H 0.01 1.29 -2.52
H -0.53 2.34 0.79
H 1.68 -2.26 4.83
N 2.09 -2.27 3.91
C 0.91 -0.19 3.47
H -0.68 -0.32 -4.53
C -1.90 0.23 -2.88
H 2.11 -2.46 1.26
C 0.41 0.74 2.57
H -1.52 1.22 -4.72
H 0.83 -0.02 4.54
C 1.63 -1.57 1.63
C 1.53 -1.36 3.01
O 1.03 2.13 -0.55
H 2.17 -3.21 3.55
C -0.01 1.56 0.22
H 1.20 -0.81 -0.32
C 0.51 0.53 1.20
H 1.77 2.30 0.04
C -1.64 0.19 -4.36
C -0.86 0.88 -2.04
H -0.06 1.63 2.94

**Nc1ccc([C@@H](O)/C=C\C(=O)CO)cc1, C11H13NO3**

Rotational constants (GHz): 1.015, 0.308, 0.259

28
Nc1ccc([C@@H](O)/C=C\C(=O)CO)cc1
C -3.16 -1.05 0.05
H -3.76 -0.07 -1.77
H -5.16 -0.70 0.10
C -2.06 -1.48 0.80
N -4.46 -1.33 0.47
H -1.46 0.31 -2.56
C 2.44 0.94 1.00
C -1.63 -0.19 -1.61
O 1.01 -0.62 -2.75
C -2.92 -0.40 -1.17
O 2.18 -0.21 1.31
C 3.40 1.72 1.87
C -0.53 -0.62 -0.87
C 0.88 -0.37 -1.35
H 2.89 2.63 2.22
C 1.23 1.07 -1.18
H -2.23 -2.00 1.74
H 0.07 -1.60 0.94
H 2.08 2.71 -0.20
H 3.43 0.10 2.85
O 3.86 0.96 2.95
H 0.89 1.70 -2.00
H 4.24 2.05 1.24
C 1.89 1.64 -0.16
C -0.77 -1.27 0.35
H 1.56 -1.00 -0.78
H -4.56 -1.44 1.46
H 0.67 -1.50 -2.92

**C=C[C@@H](C)OS(C)(=O)=O, C5H10O3S**

Rotational constants (GHz): 2.245, 1.095, 0.895

19
C=C[C@@H](C)OS(C)(=O)=O
S -0.95 1.33 -0.29
H 2.71 -0.27 0.19
H -1.94 -2.95 0.91
H -0.09 2.67 -2.00
H -1.20 3.54 -0.92
C -0.37 2.84 -0.97
O -2.01 0.85 -1.11
O 0.35 0.47 -0.54
H 0.51 -0.27 1.38
H -0.44 -2.17 -0.86
C 0.60 -0.66 0.36
C -0.41 -1.73 0.14
H 0.47 3.20 -0.38
H 2.08 -1.45 -0.97
O -1.15 1.47 1.11
C -1.23 -2.16 1.09
H 2.28 -1.91 0.72
C 2.01 -1.10 0.06
H -1.23 -1.70 2.07

**C#CC1(S(N)(=O)=O)CCCCC1, C8H13NO2S**

Rotational constants (GHz): 1.351, 0.682, 0.625

25
C#CC1(S(N)(=O)=O)CCCCC1
C -0.63 0.68 2.26
H -1.50 1.31 2.10
H 3.16 -2.19 -0.14
N -0.34 -1.26 -2.83
H -1.23 -1.61 -0.27
H 0.75 2.32 2.01
C -1.07 -0.62 0.15
C 0.59 1.32 1.62
H -1.20 -1.35 -3.34
H -0.49 0.60 3.34
S -0.13 0.26 -2.26
H -0.42 2.04 -0.15
C 1.34 -0.85 -0.37
H -0.07 -1.37 1.91
H 0.47 -1.59 -3.34
C 2.30 -1.57 -0.25
O -1.40 0.92 -2.39
C 0.17 0.01 -0.50
O 1.05 0.82 -2.83
C 0.44 1.41 0.10
C -0.90 -0.70 1.67
H 1.48 0.74 1.85
H 1.32 1.83 -0.36
H -1.80 -1.14 2.10
H -1.92 0.00 -0.09